Calculated conformers (gas phase, atoms numbered as in the SMILES, hydrogens last, ±0.004 eV)

**OC[C@@H]1C=CCC1**

conformer: shape | relative energy (eV)
1: H8-O1-C2-C3 -53°; O1-C2-C3-C4 61° | 0.000
2: H8-O1-C2-C3 -49°; O1-C2-C3-C4 59° | 0.028
3: H8-O1-C2-C3 177°; O1-C2-C3-C4 -66° | 0.053
4: H8-O1-C2-C3 180°; O1-C2-C3-C4 -177° | 0.055
5: H8-O1-C2-C3 -63°; O1-C2-C3-C4 -179° | 0.057

**OC[C@@H]1CCC=C1C1CC1**

1: H11-O1-C2-C3 62°; O1-C2-C3-C4 59°; C6-C7-C8-C9 -76° | 0.000
2: H11-O1-C2-C3 45°; O1-C2-C3-C4 62°; C6-C7-C8-C9 -121° | 0.032
3: H11-O1-C2-C3 179°; O1-C2-C3-C4 -63°; C6-C7-C8-C9 -19° | 0.047
4: H11-O1-C2-C3 177°; O1-C2-C3-C4 -69°; C6-C7-C8-C9 20° | 0.056
5: H11-O1-C2-C3 -63°; O1-C2-C3-C4 -59°; C6-C7-C8-C9 92° | 0.063

**OC[C@@H]1CCC=C1[C@H]1CO1**

1: H11-O1-C2-C3 -59°; O1-C2-C3-C4 -173°; C6-C7-C8-C9 164°; hydrogen bond O1-H···O10 1.87 Å | 0.000
2: H11-O1-C2-C3 47°; O1-C2-C3-C4 54°; C6-C7-C8-C9 -72° | 0.121
3: H11-O1-C2-C3 -175°; O1-C2-C3-C4 -67°; C6-C7-C8-C9 147° | 0.127
4: H11-O1-C2-C3 -74°; O1-C2-C3-C4 -66°; C6-C7-C8-C9 141° | 0.128
5: H11-O1-C2-C3 -178°; O1-C2-C3-C4 -174°; C6-C7-C8-C9 -73° | 0.158

**OC[C@@H]1CCC=C1CCl**

1: H10-O1-C2-C3 52°; O1-C2-C3-C4 54°; C6-C7-C8-Cl9 119° | 0.000
2: H10-O1-C2-C3 -176°; O1-C2-C3-C4 63°; C6-C7-C8-Cl9 119° | 0.010
3: H10-O1-C2-C3 176°; O1-C2-C3-C4 175°; C6-C7-C8-Cl9 114° | 0.035
4: H10-O1-C2-C3 -175°; O1-C2-C3-C4 58°; C6-C7-C8-Cl9 124° | 0.038
5: H10-O1-C2-C3 -177°; O1-C2-C3-C4 -61°; C6-C7-C8-Cl9 118° | 0.046

**OC[C@@H]1CCC=C1[SiH3]**

1: H9-O1-C2-C3 -168°; O1-C2-C3-C4 -177° | 0.000
2: H9-O1-C2-C3 59°; O1-C2-C3-C4 58° | 0.015
3: H9-O1-C2-C3 -170°; O1-C2-C3-C4 179° | 0.044
4: H9-O1-C2-C3 179°; O1-C2-C3-C4 -69° | 0.049
5: H9-O1-C2-C3 179°; O1-C2-C3-C4 55° | 0.064

**OC[C@@H]1CCC=C1c1ccc(F)cc1**

1: H15-O1-C2-C3 57°; O1-C2-C3-C4 54°; C6-C7-C8-C9 -22° | 0.000
2: H15-O1-C2-C3 180°; O1-C2-C3-C4 -70°; C6-C7-C8-C9 -20° | 0.043
3: H15-O1-C2-C3 63°; O1-C2-C3-C4 -64°; C6-C7-C8-C9 -36° | 0.064
4: H15-O1-C2-C3 -175°; O1-C2-C3-C4 -179°; C6-C7-C8-C9 162° | 0.110
5: H15-O1-C2-C3 75°; O1-C2-C3-C4 -159°; C6-C7-C8-C9 -37° | 0.162